**Bond lengths and angles of COCC/C(=N/CCC(=O)O)OC (calculated, gas phase, atoms numbered as in the SMILES, hydrogens last)**

| bond | length (Å) |
| --- | --- |
| C1-O2 | 1.413 |
| O2-C3 | 1.410 |
| C3-C4 | 1.518 |
| C4-C5 | 1.506 |
| C5=N6 | 1.271 |
| N6-C7 | 1.460 |
| C7-C8 | 1.525 |
| C8-C9 | 1.519 |
| C9=O10 | 1.202 |
| C9-O11 | 1.342 |
| C5-O12 | 1.345 |
| O12-C13 | 1.429 |

| angle | value (degrees) |
| --- | --- |
| C1-O2-C3 | 111.5 |
| O2-C3-C4 | 108.4 |
| C3-C4-C5 | 110.5 |
| C4-C5-N6 | 118.9 |
| C4-C5-O12 | 121.4 |
| N6-C5-O12 | 119.6 |
| C5-N6-C7 | 118.4 |
| N6-C7-C8 | 109.8 |
| C7-C8-C9 | 114.7 |
| C8-C9-O10 | 123.3 |
| C8-C9-O11 | 115.3 |
| O10-C9-O11 | 121.3 |
| C5-O12-C13 | 120.2 |